Bond dissociation enthalpies (computed, isolated molecules, 298.15 K, some bonds left out, machine-learned potential, ±2 kJ/mol)

Oc1c[nH]c(Cc2ccccc2)n1:

bond,radicals formed,bond dissociation enthalpy (kJ/mol)
C-O,[OH] + [c]1c[nH]c(Cc2ccccc2)n1,489.8
C-C,Oc1c[nH][c]n1 + [CH2]c1ccccc1,413.4
C-C,[CH2]c1nc(O)c[nH]1 + [c]1ccccc1,373.8
O-H,[O]c1c[nH]c(Cc2ccccc2)n1 + [H],340.5
C-H,Oc1[c][nH]c(Cc2ccccc2)n1 + [H],492.0
N-H,OC1=C[N]C(Cc2ccccc2)=N1 + [H],358.5
C-H,Oc1c[nH]c([CH]c2ccccc2)n1 + [H],339.8
C-H,Oc1c[nH]c(Cc2[c]cccc2)n1 + [H],471.9
C-H,Oc1c[nH]c(Cc2c[c]ccc2)n1 + [H],471.7
C-H,Oc1c[nH]c(Cc2cc[c]cc2)n1 + [H],472.8

O=C(O)CSCC1CC1:

bond,radicals formed,bond dissociation enthalpy (kJ/mol)
C-O,O=[C]CSCC1CC1 + [OH],456.2
C-C,O=[C]O + [CH2]SCC1CC1,356.0
C-S,[CH2]C(=O)O + [S]CC1CC1,291.6
C-S,O=C(O)C[S] + [CH2]C1CC1,309.0
C-C,[CH2]SCC(=O)O + [CH]1CC1,390.5
C-H,O=C(O)[CH]SCC1CC1 + [H],362.4
C-H,O=C(O)CS[CH]C1CC1 + [H],393.9
C-H,O=C(O)CSC[C]1CC1 + [H],449.2
C-H,O=C(O)CSCC1[CH]C1 + [H],456.2

O=C(C=CF)OCc1ccccc1:

bond,radicals formed,bond dissociation enthalpy (kJ/mol)
C-C,O=[C]OCc1ccccc1 + [CH]=CF,453.7
C-F,[CH]=CC(=O)OCc1ccccc1 + [F],523.6
C-O,O=[C]C=CF + [O]Cc1ccccc1,416.2
C-O,[O]C(=O)C=CF + [CH2]c1ccccc1,325.6
C-C,[CH2]OC(=O)C=CF + [c]1ccccc1,425.3
C-H,O=C([C]=CF)OCc1ccccc1 + [H],484.3
C-H,O=C(C=[C]F)OCc1ccccc1 + [H],477.8
C-H,O=C(C=CF)O[CH]c1ccccc1 + [H],360.6
C-H,O=C(C=CF)OCc1[c]cccc1 + [H],472.0
C-H,O=C(C=CF)OCc1c[c]ccc1 + [H],471.7
C-H,O=C(C=CF)OCc1cc[c]cc1 + [H],472.0

CS(=O)(=O)C(CCC(=O)O)CCc1ccccc1:

bond,radicals formed,bond dissociation enthalpy (kJ/mol)
C-S,[CH3] + O=C(O)CCC(CCc1ccccc1)[S](=O)=O,301.4
C-S,C[S](=O)=O + O=C(O)CC[CH]CCc1ccccc1,306.6
C-C,CS(=O)(=O)[CH]CCc1ccccc1 + [CH2]CC(=O)O,377.7
C-C,[CH2]C(CCc1ccccc1)S(C)(=O)=O + [CH2]C(=O)O,367.9
C-C,[CH2]CC(CCc1ccccc1)S(C)(=O)=O + O=[C]O,401.6
C-O,CS(=O)(=O)C(CC[C]=O)CCc1ccccc1 + [OH],461.0
C-C,CS(=O)(=O)[CH]CCC(=O)O + [CH2]Cc1ccccc1,385.4
C-C,[CH2]C(CCC(=O)O)S(C)(=O)=O + [CH2]c1ccccc1,329.8
C-C,[CH2]CC(CCC(=O)O)S(C)(=O)=O + [c]1ccccc1,437.3
C-H,[CH2]S(=O)(=O)C(CCC(=O)O)CCc1ccccc1 + [H],435.0
C-H,CS(=O)(=O)[C](CCC(=O)O)CCc1ccccc1 + [H],403.7
C-H,CS(=O)(=O)C([CH]CC(=O)O)CCc1ccccc1 + [H],413.0
C-H,CS(=O)(=O)C(C[CH]C(=O)O)CCc1ccccc1 + [H],395.1
O-H,CS(=O)(=O)C(CCC([O])=O)CCc1ccccc1 + [H],461.7
C-H,CS(=O)(=O)C([CH]Cc1ccccc1)CCC(=O)O + [H],407.5
C-H,CS(=O)(=O)C(C[CH]c1ccccc1)CCC(=O)O + [H],375.3
C-H,CS(=O)(=O)C(CCC(=O)O)CCc1[c]cccc1 + [H],475.4
C-H,CS(=O)(=O)C(CCC(=O)O)CCc1c[c]ccc1 + [H],470.7
C-H,CS(=O)(=O)C(CCC(=O)O)CCc1cc[c]cc1 + [H],472.6

O=C(O)C1C=N1:

bond,radicals formed,bond dissociation enthalpy (kJ/mol)
C-O,O=[C]C1C=N1 + [OH],458.7
C-C,O=[C]O + [CH]1C=N1,405.7
O-H,[O]C(=O)C1C=N1 + [H],461.6
C-H,O=C(O)[C]1C=N1 + [H],436.2
C-H,O=C(O)C1[C]=N1 + [H],429.5

CSc1ccnnc1:

bond,radicals formed,bond dissociation enthalpy (kJ/mol)
C-S,[CH3] + [S]c1ccnnc1,300.1
C-S,C[S] + [c]1ccnnc1,359.9
C-H,[CH2]Sc1ccnnc1 + [H],399.7
C-H,CSc1[c]cnnc1 + [H],464.2
C-H,CSc1c[c]nnc1 + [H],453.6
C-H,CSc1[c]nncc1 + [H],450.4